Computed conformers of C=C/C=C(\OC)C(=O)[N+](=O)[O-] (gas phase, atoms numbered as in the SMILES, hydrogens last, ±0.4 kJ/mol)

conformer: shape | relative energy (kJ/mol)
1: C1-C2-C3-C4 180°; C3-C4-O5-C6 124°; C3-C4-C7-O8 170°; C4-C7-N9-O10 98° | 0.0
2: C1-C2-C3-C4 -178°; C3-C4-O5-C6 84°; C3-C4-C7-O8 -1°; C4-C7-N9-O10 81° | 0.6
3: C1-C2-C3-C4 -15°; C3-C4-O5-C6 -80°; C3-C4-C7-O8 -2°; C4-C7-N9-O10 -79° | 11.5